Bond strengths of C=CCN(C)C=C (computed, gas phase, 298.15 K, ±0.019 eV)

| bond | radicals formed | bond dissociation enthalpy (eV) |
| --- | --- | --- |
| C-H | [CH]=CN(C)CC=C + hydrogen atom, [H] | 4.892 |
| C-H | [CH]=CCN(C)C=C + hydrogen atom, [H] | 4.808 |
| C-H | C=[C]CN(C)C=C + hydrogen atom, [H] | 4.661 |
| C-H | C=[C]N(C)CC=C + hydrogen atom, [H] | 4.638 |
| C-N | C=CC[N]C + vinyl radical, [CH]=C | 4.170 |
| C-H | [CH2]N(C=C)CC=C + hydrogen atom, [H] | 3.950 |
| C-C | vinyl radical, [CH]=C + [CH2]N(C)C=C | 3.936 |
| C-H | C=C[CH]N(C)C=C + hydrogen atom, [H] | 3.469 |
| C-N | C=CC[N]C=C + methyl radical, [CH3] | 3.023 |
| C-N | allyl radical, [CH2]C=C + C=C[N]C | 2.396 |